**Geometry, calculated (isolated molecules, Å, at the energy minimum)**

Oc1nc(CN[C@@H]2CN[C@@H]3NCCC[C@@H]3C2)ns1, C11H19N5OS:

Rotational constants (GHz): 0.858, 0.179, 0.164

37
Oc1nc(CN[C@@H]2CN[C@@H]3NCCC[C@@H]3C2)ns1 C11H19N5OS
O 4.78 -3.16 2.15
C 4.24 -2.01 1.78
N 3.84 -1.73 0.57
C 3.35 -0.44 0.57
C 2.78 0.12 -0.70
N 1.69 -0.66 -1.25
C 0.59 -0.88 -0.31
C -0.49 -1.75 -0.97
N -1.46 -0.92 -1.64
C -2.29 -0.12 -0.76
N -2.73 1.02 -1.56
C -3.35 2.09 -0.78
C -2.47 2.57 0.36
C -2.13 1.39 1.27
C -1.49 0.23 0.51
C -0.03 0.46 0.12
N 3.34 0.24 1.69
S 4.00 -0.71 2.88
H 4.81 -3.72 1.37
H 2.45 1.14 -0.50
H 3.57 0.17 -1.45
H 2.05 -1.56 -1.53
H 0.93 -1.40 0.60
H -0.93 -2.41 -0.21
H -0.02 -2.40 -1.71
H -2.03 -1.43 -2.30
H -3.21 -0.64 -0.43
H -1.92 1.37 -2.05
H -3.60 2.90 -1.46
H -4.29 1.71 -0.37
H -2.97 3.35 0.93
H -1.55 3.02 -0.04
H -3.06 1.04 1.72
H -1.47 1.70 2.08
H -1.51 -0.64 1.17
H 0.53 0.89 0.95
H 0.04 1.16 -0.72

Oc1nc(CN[C@@H]2CN[C@@H]3NCCC[C@H]3C2)ns1, C11H19N5OS:

Rotational constants (GHz): 1.156, 0.158, 0.149

37
Oc1nc(CN[C@@H]2CN[C@@H]3NCCC[C@H]3C2)ns1 C11H19N5OS
O -5.60 -0.40 2.88
C -4.75 -1.02 2.06
N -3.48 -1.16 2.27
C -2.94 -1.85 1.21
C -1.46 -2.12 1.18
N -0.65 -0.92 1.24
C -0.98 0.10 0.25
C -0.92 -0.43 -1.18
N 0.43 -0.84 -1.54
C 1.36 0.26 -1.48
N 2.64 -0.20 -1.98
C 3.66 0.85 -1.90
C 3.80 1.46 -0.50
C 2.44 1.94 0.01
C 1.42 0.81 -0.06
C 0.02 1.25 0.39
N -3.73 -2.23 0.23
S -5.27 -1.73 0.59
H -5.08 -0.09 3.64
H -1.23 -2.68 0.28
H -1.20 -2.74 2.04
H -0.75 -0.51 2.16
H -2.00 0.50 0.39
H -1.60 -1.27 -1.31
H -1.29 0.38 -1.83
H 0.44 -1.22 -2.48
H 1.05 1.09 -2.15
H 2.92 -0.99 -1.41
H 4.60 0.43 -2.24
H 3.38 1.63 -2.61
H 4.19 0.70 0.18
H 4.51 2.28 -0.53
H 2.52 2.31 1.03
H 2.10 2.77 -0.61
H 1.74 -0.02 0.58
H -0.31 2.09 -0.22
H 0.05 1.60 1.42